**Conformers, calculated (gas phase, atoms numbered as in the SMILES, hydrogens last, machine-learned potential, ±0.4 kJ/mol)**

**O=C(Nc1cnsc1S)[C@H]1C[C@H]2CSCC[C@H]2CO1**

| conformer | shape | relative energy (kJ/mol) |
| --- | --- | --- |
| 1 | O1-C2-N3-C4 -3°; C2-N3-C4-C5 3°; S7-C8-S9-H22 92°; O1-C2-C10-C11 36°; C2 on C10 axial; C13 on C12 axial; C16 on C17 equatorial; C11 on C12 equatorial; C18 on C17 axial | 0.0 |
| 2 | O1-C2-N3-C4 1°; C2-N3-C4-C5 -1°; S7-C8-S9-H22 -89°; O1-C2-C10-C11 58° | 9.4 |
| 3 | O1-C2-N3-C4 -1°; C2-N3-C4-C5 0°; S7-C8-S9-H22 92°; O1-C2-C10-C11 63°; hydrogen bond N3-H···O19 2.04 Å | 19.0 |
| 4 | O1-C2-N3-C4 1°; C2-N3-C4-C5 0°; S7-C8-S9-H22 -88°; O1-C2-C10-C11 62°; hydrogen bond N3-H···O19 2.04 Å | 19.4 |
| 5 | O1-C2-N3-C4 -1°; C2-N3-C4-C5 1°; S7-C8-S9-H22 88°; O1-C2-C10-C11 64°; hydrogen bond N3-H···O19 2.05 Å | 21.6 |

**O=C(Nc1cnsc1S)[C@H]1C[C@H]2CSCC[C@@H]2CO1**

| conformer | shape | relative energy (kJ/mol) |
| --- | --- | --- |
| 1 | O1-C2-N3-C4 -1°; C2-N3-C4-C5 0°; S7-C8-S9-H22 89°; O1-C2-C10-C11 59°; C2 on C10 equatorial; C13 on C12 equatorial; C16 on C17 equatorial; C11 on C12 equatorial; C18 on C17 equatorial | 0.0 |
| 2 | O1-C2-N3-C4 1°; C2-N3-C4-C5 0°; S7-C8-S9-H22 -90°; O1-C2-C10-C11 56°; C2 on C10 equatorial; C13 on C12 equatorial; C16 on C17 equatorial; C11 on C12 equatorial; C18 on C17 equatorial | 0.2 |
| 3 | O1-C2-N3-C4 3°; C2-N3-C4-C5 130°; S7-C8-S9-H22 -135°; O1-C2-C10-C11 62°; C2 on C10 equatorial; C13 on C12 equatorial; C16 on C17 equatorial; C11 on C12 equatorial; C18 on C17 equatorial; hydrogen bond N3-H···O19 2.03 Å | 2.9 |
| 4 | O1-C2-N3-C4 2°; C2-N3-C4-C5 131°; S7-C8-S9-H22 -135°; O1-C2-C10-C11 65°; C2 on C10 equatorial; C13 on C12 equatorial; C16 on C17 equatorial; C11 on C12 equatorial; C18 on C17 equatorial; hydrogen bond N3-H···O19 2.04 Å | 2.9 |

**O=C(Nc1cnsn1)[C@H]1CC[C@H]2CCN[C@H]2N1**

| conformer | shape | relative energy (kJ/mol) |
| --- | --- | --- |
| 1 | O1-C2-N3-C4 -1°; C2-N3-C4-C5 2°; O1-C2-C9-C10 72°; hydrogen bond N3-H···N17 2.09 Å | 0.0 |
| 2 | O1-C2-N3-C4 -1°; C2-N3-C4-C5 2°; O1-C2-C9-C10 70°; hydrogen bond N3-H···N17 2.08 Å | 0.1 |
| 3 | O1-C2-N3-C4 1°; C2-N3-C4-C5 0°; O1-C2-C9-C10 30° | 1.7 |